Calculated conformers (gas phase, atoms numbered as in the SMILES, hydrogens last, ±0.1 kcal/mol)

CNCC(C)(C)c1ccc2ncnc(C(C)=O)c2c1

conformer: shape, relative energy (kcal/mol)
- 1: C1-N2-C3-C4 -179°; N2-C3-C4-C5 178°; C3-C4-C7-C8 58°; N13-C14-C15-C16 -11°, 0.00
- 2: C1-N2-C3-C4 177°; N2-C3-C4-C5 174°; C3-C4-C7-C8 170°; N13-C14-C15-C16 21°, 0.51
- 3: C1-N2-C3-C4 -180°; N2-C3-C4-C5 -178°; C3-C4-C7-C8 -162°; N13-C14-C15-C16 -22°, 0.56
- 4: C1-N2-C3-C4 -179°; N2-C3-C4-C5 -58°; C3-C4-C7-C8 5°; N13-C14-C15-C16 -20°, 1.61
- 5: C1-N2-C3-C4 -173°; N2-C3-C4-C5 -59°; C3-C4-C7-C8 180°; N13-C14-C15-C16 11°, 1.67

CNCC(C)(C)c1snc2cc([N+](=O)[O-])cc(NN/C=N\O)c12

- 1: C1-N2-C3-C4 68°; N2-C3-C4-C5 -106°; C3-C4-C7-S8 -130°; C11-C12-N13-O14 -1°; C16-C17-N18-N19 7°; hydrogen bond N18-H···N2 1.92 Å, 0.00
- 2: C1-N2-C3-C4 -117°; N2-C3-C4-C5 -62°; C3-C4-C7-S8 -4°; C11-C12-N13-O14 -179°; C16-C17-N18-N19 -16°, 2.58
- 3: C1-N2-C3-C4 -169°; N2-C3-C4-C5 -48°; C3-C4-C7-S8 -122°; C11-C12-N13-O14 -1°; C16-C17-N18-N19 -20°, 4.23
- 4: C1-N2-C3-C4 -166°; N2-C3-C4-C5 72°; C3-C4-C7-S8 -102°; C11-C12-N13-O14 179°; C16-C17-N18-N19 118°, 5.25
- 5: C1-N2-C3-C4 180°; N2-C3-C4-C5 -51°; C3-C4-C7-S8 8°; C11-C12-N13-O14 179°; C16-C17-N18-N19 -12°, 6.32

CNCC(C)(CNC)[C@]1(OC(F)(F)F)C[C@H]2CCSC[C@H]2S1

- 1: C1-N2-C3-C4 175°; N2-C3-C4-C5 163°; C3-C4-C6-N7 42°; C4-C6-N7-C8 178°; C3-C4-C9-O10 179°; C15 on C16 axial; S22 on C21 equatorial; hydrogen bond N2-H···N7 2.29 Å, 0.00
- 2: C1-N2-C3-C4 180°; N2-C3-C4-C5 171°; C3-C4-C6-N7 60°; C4-C6-N7-C8 -100°; C3-C4-C9-O10 -179°; C15 on C16 axial; S22 on C21 equatorial, 4.14
- 3: C1-N2-C3-C4 173°; N2-C3-C4-C5 50°; C3-C4-C6-N7 66°; C4-C6-N7-C8 97°; C3-C4-C9-O10 173°; hydrogen bond N7-H···N2 2.15 Å, 5.49
- 4: C1-N2-C3-C4 -94°; N2-C3-C4-C5 169°; C3-C4-C6-N7 66°; C4-C6-N7-C8 -172°; C3-C4-C9-O10 58°; hydrogen bond N2-H···O10 2.11 Å, 5.86
- 5: C1-N2-C3-C4 -170°; N2-C3-C4-C5 -48°; C3-C4-C6-N7 60°; C4-C6-N7-C8 159°; C3-C4-C9-O10 57°, 6.20

CNC[C@](C)(CS(=O)(=O)c1cnno1)c1cc(C)ccc1/C=N/O

- 1: C1-N2-C3-C4 -180°; N2-C3-C4-C5 -176°; C3-C4-C6-S7 -66°; C4-C6-S7-O8 -169°; C6-S7-C10-C11 -157°, 0.00
- 2: C1-N2-C3-C4 176°; N2-C3-C4-C5 -70°; C3-C4-C6-S7 38°; C4-C6-S7-O8 -77°; C6-S7-C10-C11 -120°, 0.50
- 3: C1-N2-C3-C4 160°; N2-C3-C4-C5 170°; C3-C4-C6-S7 67°; C4-C6-S7-O8 -176°; C6-S7-C10-C11 63°, 2.00
- 4: C1-N2-C3-C4 -99°; N2-C3-C4-C5 -64°; C3-C4-C6-S7 72°; C4-C6-S7-O8 -36°; C6-S7-C10-C11 -137°, 2.30
- 5: C1-N2-C3-C4 -68°; N2-C3-C4-C5 73°; C3-C4-C6-S7 -57°; C4-C6-S7-O8 74°; C6-S7-C10-C11 -86°; hydrogen bond N2-H···O8 2.17 Å, 2.57

CNC[C@](C)(CS(=O)(=O)c1cnno1)c1cc(C)ccc1/C=N\O

- 1: C1-N2-C3-C4 161°; N2-C3-C4-C5 60°; C3-C4-C6-S7 -70°; C4-C6-S7-O8 172°; C6-S7-C10-C11 123°, 0.00
- 2: C1-N2-C3-C4 176°; N2-C3-C4-C5 -62°; C3-C4-C6-S7 70°; C4-C6-S7-O8 -32°; C6-S7-C10-C11 -127°, 3.17
- 3: C1-N2-C3-C4 177°; N2-C3-C4-C5 -73°; C3-C4-C6-S7 53°; C4-C6-S7-O8 -69°; C6-S7-C10-C11 -118°, 3.48
- 4: C1-N2-C3-C4 107°; N2-C3-C4-C5 172°; C3-C4-C6-S7 72°; C4-C6-S7-O8 84°; C6-S7-C10-C11 -117°, 4.55

CNC[C@](C)(Cl)c1nc(S[C@@H]2CO2)c(C)[nH]1

- 1: C1-N2-C3-C4 179°; N2-C3-C4-C5 174°; C3-C4-C7-N8 -148°; N8-C9-S10-C11 -93°; C9-S10-C11-C12 22°; hydrogen bond N16-H···N2 2.07 Å, 0.00
- 2: C1-N2-C3-C4 178°; N2-C3-C4-C5 174°; C3-C4-C7-N8 -146°; N8-C9-S10-C11 -69°; C9-S10-C11-C12 -93°; hydrogen bond N16-H···N2 2.07 Å, 2.90
- 3: C1-N2-C3-C4 -103°; N2-C3-C4-C5 179°; C3-C4-C7-N8 -135°; N8-C9-S10-C11 96°; C9-S10-C11-C12 151°; hydrogen bond N16-H···N2 2.14 Å, 3.80
- 4: C1-N2-C3-C4 74°; N2-C3-C4-C5 176°; C3-C4-C7-N8 -62°; N8-C9-S10-C11 89°; C9-S10-C11-C12 151°, 4.37
- 5: C1-N2-C3-C4 -176°; N2-C3-C4-C5 -61°; C3-C4-C7-N8 154°; N8-C9-S10-C11 84°; C9-S10-C11-C12 153°; hydrogen bond N16-H···N2 2.07 Å, 5.74